## Isomers (computed, isolated molecules, 298.15 K, from a machine-learned potential, ±1.2 kJ/mol)

### C17H22N4S

isomer	ΔH relative to the lowest isomer listed (kJ/mol)
CC(C)(C)c1ccn(C#C/C=C\CC(C)(C)c2cnns2)n1	0
CC(C)(C)c1ccn(C#C/C=C/CC(C)(C)c2cnns2)n1	10

### C13H26Si

isomer	ΔH relative to the lowest isomer listed (kJ/mol)
C[Si](C)(C)[C@@]12CCCC[C@@H]1CCCC2	0
C[Si](C)(C)[C@@]12CCCC[C@H]1CCCC2	4

### C16H15BrN4

isomer	ΔH relative to the lowest isomer listed (kJ/mol)
Brc1ccc(/C=N/C2CCC2)c(/N=C/c2ccnnc2)c1	0
Brc1ccc(/C=N/C2CCC2)c(/N=C\c2ccnnc2)c1	16
Brc1ccc(/C=N\C2CCC2)c(/N=C/c2ccnnc2)c1	22
Brc1ccc(/C=N\C2CCC2)c(/N=C\c2ccnnc2)c1	31

### C11H11FN2O

isomer	ΔH relative to the lowest isomer listed (kJ/mol)
CO/C(CF)=N/Cc1ccc(C#N)cc1	0
CO/C(CF)=N\Cc1ccc(C#N)cc1	11